Torsional profiles, calculated (isolated molecules, the rest relaxed at each angle, atoms numbered as in the SMILES, hydrogens last, ±0.1 kcal/mol):

**C=C(C)C[SiH3]**

C1-C2-C4-Si5 angle (degrees): energy (kcal/mol)
0: 1.2
30: 1.5
60: 1.1
90: 0.0
120: 0.4
150: 2.2
180: 4.1
210: 2.2
240: 0.4
270: 0.0
300: 1.1
330: 1.5

**FCCS**

F1-C2-C3-S4 angle (degrees): energy (kcal/mol)
0: 6.6
30: 3.4
60: 0.0
90: 1.5
120: 3.9
150: 1.7
180: 0.1
210: 1.7
240: 3.9
270: 1.5
300: 0.0
330: 3.4